## Computed electron affinities of radicals (isolated molecules, 298.15 K, machine-learned potential, ±0.02 eV)

radical: anion; electron affinity (eV)
[NH]Cc1c[nH]c2ccccc12: [NH-]Cc1c[nH]c2ccccc12; 0.865
[NH]c1ccc(-c2c[nH]c3ccccc23)cc1: [NH-]c1ccc(-c2c[nH]c3ccccc23)cc1; 1.679
Nc1ccc(C2=C[N]c3ccccc32)cc1: Nc1ccc(-c2c[n-]c3ccccc23)cc1; 2.338
NCC1=C[N]c2ccccc21: NCc1c[n-]c2ccccc12; 2.497
[NH]C(=O)c1c[nH]c2ccccc12: [NH-]C(=O)c1c[nH]c2ccccc12; 2.861
NC(=O)C1=C[N]c2ccccc21: NC(=O)c1c[n-]c2ccccc12; 2.990